Calculated bond strengths (gas phase, 298.15 K, some bonds left out, ±2 kJ/mol)

**COC1CN(N(C)C)CCO1**

bond: radicals formed, bond dissociation enthalpy (kJ/mol)
C-H: [CH2]OC1CN(N(C)C)CCO1 + [H], 408
C-H: COC1CN(N(C)C)C[CH]O1 + [H], 407
C-H: CO[C]1CN(N(C)C)CCO1 + [H], 401
C-H: COC1[CH]N(N(C)C)CCO1 + [H], 396
C-H: COC1CN(N(C)C)[CH]CO1 + [H], 390
C-H: [CH2]N(C)N1CCOC(OC)C1 + [H], 389
C-O: C[O] + CN(C)N1C[CH]OCC1, 379
C-O: [CH3] + CN(C)N1CCOC([O])C1, 352
C-N: C[N]N1CCOC(OC)C1 + [CH3], 269
N-N: COC1C[N]CCO1 + C[N]C, 240

**COC1CN(N)CCO1**

C-H: [CH2]OC1CN(N)CCO1 + [H], 407
C-H: COC1CN(N)C[CH]O1 + [H], 406
C-H: CO[C]1CN(N)CCO1 + [H], 399
C-H: COC1CN(N)[CH]CO1 + [H], 393
C-H: COC1[CH]N(N)CCO1 + [H], 389
C-O: C[O] + NN1C[CH]OCC1, 376
C-O: [CH3] + NN1CCOC([O])C1, 347
N-H: COC1CN([NH])CCO1 + [H], 343
N-N: COC1C[N]CCO1 + [NH2], 266

**COC1CN(OC(C)=O)CCO1**

C-H: [CH2]C(=O)ON1CCOC(OC)C1 + [H], 412
C-H: COC1[CH]N(OC(C)=O)CCO1 + [H], 408
C-H: COC1CN(OC(C)=O)C[CH]O1 + [H], 408
C-H: [CH2]OC1CN(OC(C)=O)CCO1 + [H], 408
C-H: COC1CN(OC(C)=O)[CH]CO1 + [H], 404
C-H: CO[C]1CN(OC(C)=O)CCO1 + [H], 400
C-C: COC1CN(O[C]=O)CCO1 + [CH3], 385
C-O: C[O] + CC(=O)ON1C[CH]OCC1, 376
C-O: [CH3] + CC(=O)ON1CCOC([O])C1, 346
C-O: COC1CN([O])CCO1 + C[C]=O, 278
N-O: COC1C[N]CCO1 + CC([O])=O, 225

**COC1CN(S)CCO1**

C-H: [CH2]OC1CN(S)CCO1 + [H], 398
C-H: COC1CN(S)C[CH]O1 + [H], 396
C-H: CO[C]1CN(S)CCO1 + [H], 393
C-H: COC1CN(S)[CH]CO1 + [H], 385
C-O: C[O] + SN1C[CH]OCC1, 366
C-O: [CH3] + [O]C1CN(S)CCO1, 338
S-H: COC1CN([S])CCO1 + [H], 285
N-S: COC1C[N]CCO1 + [SH], 250